## Calculated geometry (isolated molecules, Å, at the energy minimum)

50
C17H28N2O2S
H 3.8335 -3.9190 1.4680
H -4.3798 6.3293 2.8981
H -2.7407 0.9515 2.7009
C 1.2423 -1.2984 -3.3435
O 0.6150 -2.7114 -1.4527
H 1.7704 -0.4269 -2.9479
C 2.9314 -2.7228 -2.1931
H 3.7669 -2.0236 -2.0927
C 2.2171 -2.4520 -3.5214
H -3.4765 2.2070 0.5890
C 1.9481 -2.4570 -1.0324
H -4.3612 5.0743 4.1526
O -1.9492 5.5723 1.9732
N -1.4016 0.4357 0.3790
C -2.7479 4.9900 2.6871
H 4.1019 -4.3325 -3.0291
H -3.1970 6.4131 4.1949
H 0.7915 -0.9976 -4.2894
H -0.5778 -1.4661 0.2026
H -0.9649 3.2990 1.9012
H -2.5364 3.6097 0.0592
H -2.0409 1.5340 -1.2537
N -2.7912 3.6341 2.7675
S 4.5754 -4.4060 -0.7241
C -0.4705 -0.5453 -1.6663
H 4.1159 -2.4247 0.5784
H 2.0320 -1.4049 -0.7348
C -0.7885 -0.5676 -0.3654
H -3.5158 3.2016 3.3113
H 1.6466 -2.9169 1.0344
C -1.5805 1.7146 -0.2839
C 2.1951 -3.3296 0.1859
C -1.7630 1.4309 2.5960
C 3.4884 -4.1357 -2.1501
H 1.6644 -3.3451 -3.8237
C 3.6757 -3.4207 0.5140
C -0.8716 0.5574 1.7310
H 2.6713 -4.8584 -2.1450
C -3.7422 5.7320 3.5461
H -0.7942 -0.4437 2.1547
C -1.9332 2.7961 1.9527
H -0.6314 -2.2594 -2.9426
C 0.1345 -1.7287 -2.3708
H 0.1426 0.9869 1.7109
H -0.6059 2.1950 -0.4664
H 1.7937 -4.3260 -0.0057
H -1.3244 1.5337 3.5897
C -2.4712 2.6325 0.5370
H 2.9478 -2.2418 -4.3023
H -0.6437 0.3311 -2.2782
SMILES: CC(=O)NC1CCN(/C=C/[C@H]2CC[C@@H]3CSCC[C@@H]3O2)CC1